**Computed reaction energies (gas phase, 298.15 K, machine-learned potential, ±0.8 kcal/mol)**

reaction	type	heat of reaction (kcal/mol)
CC(=O)Oc1cc(N(C)C)no1 + nitric acid (O[N+](=O)[O-]) → CC(=O)Oc1onc(N(C)C)c1[N+](=O)[O-] + water (O)	nitration of the aromatic ring with nitric acid	-22.0